Torsional profiles (computed, isolated molecules, the rest relaxed at each angle, atoms numbered as in the SMILES, hydrogens last, ±0.1 kcal/mol)

C=COCC:

C2-O3-C4-C5 angle (degrees): energy (kcal/mol)
- -120: 1.2
- -60: 0.8
- 0: 4.6
- 60: 0.8
- 120: 1.2
- 180: 0.0

C=Cc1cccc(O)c1:

C1-C2-C3-C4 angle (degrees): energy (kcal/mol)
- -120: 2.1
- -60: 2.1
- 0: 0.0
- 60: 2.1
- 120: 2.1
- 180: 0.0